Calculated conformers (gas phase, atoms numbered as in the SMILES, hydrogens last, from a machine-learned potential, ±0.4 kJ/mol):

**C[S@@](=O)[C@@H]1C[C@H]1/C=C/[N+](=O)[O-]**

| conformer | shape | energy above the lowest (kJ/mol) |
| --- | --- | --- |
| 1 | C1-S2-C4-C5 -81°; C5-C6-C7-C8 -148°; C7-C8-N9-O10 -180° | 0.0 |
| 2 | C1-S2-C4-C5 -81°; C5-C6-C7-C8 -14°; C7-C8-N9-O10 -180° | 6.3 |

**C[S@@](=O)[C@H]1C[C@@H]1/C=C/[N+](=O)[O-]**

| conformer | shape | energy above the lowest (kJ/mol) |
| --- | --- | --- |
| 1 | C1-S2-C4-C5 -148°; C5-C6-C7-C8 149°; C7-C8-N9-O10 -1° | 0.0 |
| 2 | C1-S2-C4-C5 -150°; C5-C6-C7-C8 -84°; C7-C8-N9-O10 0° | 8.4 |
| 3 | C1-S2-C4-C5 94°; C5-C6-C7-C8 148°; C7-C8-N9-O10 -180° | 9.3 |
| 4 | C1-S2-C4-C5 96°; C5-C6-C7-C8 18°; C7-C8-N9-O10 180° | 15.0 |

**C[S@@](=O)[C@@H]1C[C@@H]1/C=C\c1ccc(F)cc1**

| conformer | shape | energy above the lowest (kJ/mol) |
| --- | --- | --- |
| 1 | C1-S2-C4-C5 152°; C5-C6-C7-C8 168°; C7-C8-C9-C10 34° | 0.0 |
| 2 | C1-S2-C4-C5 171°; C5-C6-C7-C8 -150°; C7-C8-C9-C10 -30° | 8.3 |
| 3 | C1-S2-C4-C5 -174°; C5-C6-C7-C8 -136°; C7-C8-C9-C10 140° | 8.5 |
| 4 | C1-S2-C4-C5 162°; C5-C6-C7-C8 47°; C7-C8-C9-C10 35° | 10.2 |
| 5 | C1-S2-C4-C5 162°; C5-C6-C7-C8 45°; C7-C8-C9-C10 -144° | 10.2 |